Calculated conformers of CS(=O)(=O)c1cnoc1CN (isolated molecules, atoms numbered as in the SMILES, hydrogens last, ±0.4 kJ/mol):

{"conformer": "1", "shape": "C1-S2-C5-C6 99°; O8-C9-C10-N11 -147°; C9-C10-N11-H18 -81°; hydrogen bond N11-H···O4 2.17 Å", "energy_above_the_lowest_kj_per_mol": 0.0}
{"conformer": "2", "shape": "C1-S2-C5-C6 89°; O8-C9-C10-N11 100°; C9-C10-N11-H18 -56°", "energy_above_the_lowest_kj_per_mol": 1.3}
{"conformer": "3", "shape": "C1-S2-C5-C6 -100°; O8-C9-C10-N11 102°; C9-C10-N11-H18 -74°", "energy_above_the_lowest_kj_per_mol": 3.0}
{"conformer": "4", "shape": "C1-S2-C5-C6 84°; O8-C9-C10-N11 -55°; C9-C10-N11-H18 -62°", "energy_above_the_lowest_kj_per_mol": 8.1}